Conformers, calculated (gas phase, atoms numbered as in the SMILES, hydrogens last, ±0.004 eV)

CSCNC(=O)CCN

conformer: shape, ΔE (eV)
- 1: C1-S2-C3-N4 67°; S2-C3-N4-C5 -103°; C3-N4-C5-O6 -5°; N4-C5-C7-C8 -44°; C5-C7-C8-N9 72°; hydrogen bond N4-H···N9 2.03 Å, 0.000
- 2: C1-S2-C3-N4 64°; S2-C3-N4-C5 -104°; C3-N4-C5-O6 -4°; N4-C5-C7-C8 31°; C5-C7-C8-N9 -69°; hydrogen bond N4-H···N9 2.03 Å, 0.004
- 3: C1-S2-C3-N4 66°; S2-C3-N4-C5 -103°; C3-N4-C5-O6 -7°; N4-C5-C7-C8 167°; C5-C7-C8-N9 -64°, 0.047
- 4: C1-S2-C3-N4 -68°; S2-C3-N4-C5 -88°; C3-N4-C5-O6 -10°; N4-C5-C7-C8 -49°; C5-C7-C8-N9 73°; hydrogen bond N4-H···N9 2.04 Å, 0.056
- 5: C1-S2-C3-N4 67°; S2-C3-N4-C5 -102°; C3-N4-C5-O6 -9°; N4-C5-C7-C8 170°; C5-C7-C8-N9 -63°, 0.082

C1CS[C@H]2C[C@@]23NCN[C@@H]3SC1

- 1: differs in other angles, 0.000
- 2: differs in other angles, 0.146
- 3: differs in other angles, 0.240
- 4: differs in other angles, 0.241

C1CS[C@@H]2C[C@]23NCN[C@@H]3SC1

- 1: differs in other angles, 0.000
- 2: differs in other angles, 0.058
- 3: differs in other angles, 0.109
- 4: differs in other angles, 0.127

CC(C)[C@H]1C[C@H](Cl)SC[C@H]1Cl

- 1: C1-C2-C4-C5 65°; C2 on C4 equatorial; Cl7 on C6 axial; Cl11 on C10 axial, 0.000
- 2: C1-C2-C4-C5 -38°; C2 on C4 equatorial; Cl7 on C6 axial; Cl11 on C10 axial, 0.080
- 3: C1-C2-C4-C5 -178°, 0.232
- 4: C1-C2-C4-C5 176°; C2 on C4 axial; Cl7 on C6 equatorial; Cl11 on C10 equatorial, 0.259
- 5: C1-C2-C4-C5 -180°, 0.289